**Calculated heats of reaction (gas phase, 298.15 K, ±2 to 5 kJ/mol)**

| reaction | type | reaction enthalpy (kJ/mol) |
| --- | --- | --- |
| C#Cn1nc(C(=O)OC)c(CCNc2nc(Cl)no2)c1N + C -> C#Cn1nc(C)c(CCNc2nc(Cl)no2)c1N + COC=O | exchange of groups with methane | 35.4 |
| C#Cn1nc(C(=O)OC)c(CCNc2nc(Cl)no2)c1N + ClCl -> C#Cn1nc(C(=O)OC)c(C(Cl)CNc2nc(Cl)no2)c1N + Cl | chlorination of a saturated carbon | -113.4 |
| O=[N+]([O-])C1C=CC([N+](=O)[O-])C=C1 + ClCl -> O=[N+]([O-])C1C=CC(Cl)([N+](=O)[O-])C=C1 + Cl | chlorination of a saturated carbon | -104.3 |
| O=[N+]([O-])C1C=CC([N+](=O)[O-])C=C1 + O -> O=[N+]([O-])C1C=CC([N+](=O)[O-])C(O)C1 | addition of water to the C=C bond | -54.0 |
| CC(C)c1cocc1C#N + C -> CCC + Cc1cocc1C#N | exchange of groups with methane | 17.1 |
| CC(C)c1cocc1C#N + O -> CC(C)c1cocc1C(N)=O | addition of water to the C≡N bond | -71.2 |
| NNc1nnc2c(n1)NCC2S + ClCl -> NNc1nnc2c(n1)NCC2(S)Cl + Cl | chlorination of a saturated carbon | -112.9 |
| NNc1nnc2c(n1)NCC2S + ClCl -> NNc1nnc2c(n1)NC(Cl)C2S + Cl | chlorination of a saturated carbon | -131.0 |
| C=C(C)c1cccc(C=Cc2ccc(C)cc2)c1 + O[N+](=O)[O-] -> C=C(C)c1cccc(C=Cc2ccc(C)c([N+](=O)[O-])c2)c1 + O | nitration of the aromatic ring with nitric acid | -120.9 |
| C=C(C)c1cccc(C=Cc2ccc(C)cc2)c1 + Cl -> C=C(C)c1cccc(C(Cl)Cc2ccc(C)cc2)c1 | addition of hydrogen chloride to the C=C bond | -47.5 |
| CCC1CCCC1 + ClCl -> CCC1CCC(Cl)C1 + Cl | chlorination of a saturated carbon | -135.0 |
| CCC1CCCC1 + ClCl -> CCC1(Cl)CCCC1 + Cl | chlorination of a saturated carbon | -144.9 |
| CSSCC1CO1 + O -> CSSCC(O)CO | opening of the epoxide with water | -99.0 |
| CSSCC1CO1 + C -> CC1CO1 + CSSC | exchange of groups with methane | 14.3 |
| CS(=O)(=O)c1ccc(OO)cc1 + CSC -> CS(=O)(=O)c1ccc(O)cc1 + CS(C)=O | oxidation of dimethyl sulfide by the hydroperoxide | -205.7 |
| CS(=O)(=O)c1ccc(OO)cc1 + [H][H] -> CS(=O)(=O)c1ccc(O)cc1 + O | reduction of the hydroperoxide with hydrogen | -333.3 |
| Cc1nccnn1 + ClCl -> Cc1nncc(Cl)n1 + Cl | chlorination of the aromatic ring | -127.5 |
| Cc1nccnn1 + O[N+](=O)[O-] -> Cc1nncc([N+](=O)[O-])n1 + O | nitration of the aromatic ring with nitric acid | -103.2 |
| NC(=O)CN=CC[N+](=O)[O-] + ClCl -> NC(=O)C(Cl)N=CC[N+](=O)[O-] + Cl | chlorination of a saturated carbon | -110.3 |
| NC(=O)CN=CC[N+](=O)[O-] + C -> CC(N)=O + CN=CC[N+](=O)[O-] | exchange of groups with methane | 16.5 |
| OB(O)c1c[nH]cn1 + ClCl -> OB(O)c1c[nH]c(Cl)n1 + Cl | chlorination of the aromatic ring | -85.7 |
| OB(O)c1c[nH]cn1 + O[N+](=O)[O-] -> O=[N+]([O-])c1nc(B(O)O)c[nH]1 + O | nitration of the aromatic ring with nitric acid | -109.4 |
| CC(C)C1CCCCC1C(=O)O + ClCl -> CC(C)C1CC(Cl)CCC1C(=O)O + Cl | chlorination of a saturated carbon | -134.7 |
| CC(C)C1CCCCC1C(=O)O -> CC(C)C1CCCCC1 + O=C=O | loss of carbon dioxide | -21.3 |